Geometry, calculated (isolated molecules, Å, at the energy minimum)

**C[C@H]1C[C@@H](Cl)[C@@H](C)CCCO1, C9H17ClO**

28
C9H17ClO
H 1.647 0.678 1.894
H -2.058 -0.481 -1.650
H -1.360 2.729 2.302
H 0.194 2.294 3.031
H 0.373 2.361 0.569
H -1.096 1.098 2.932
C 1.557 -0.903 -2.474
C 1.605 -0.019 -0.114
H -0.357 -2.272 -1.678
C -1.745 -0.966 -0.722
C -0.329 -1.512 -0.895
C 0.891 0.370 1.171
H 2.246 0.798 -0.445
C 0.720 -0.453 -1.282
H -1.639 -0.424 1.363
C -1.930 0.027 0.411
Cl 2.764 -1.340 0.329
H 0.922 -1.015 -3.352
H 2.036 -1.860 -2.275
O -1.200 1.221 0.162
H 0.189 0.456 -1.572
H -0.014 -2.038 0.011
H -2.984 0.300 0.493
H -2.435 -1.798 -0.551
H 0.411 -0.512 1.597
C -0.626 1.933 2.411
C -0.118 1.508 1.042
H 2.337 -0.178 -2.710

Rotational constants (GHz): 1.260, 0.752, 0.559

**FC(F)[C@H]1CCC[C@H](/N=C/[C@@H]2CCCNC2)NC1, C13H23F2N3**

41
C13H23F2N3
N -0.726 4.395 -0.036
H 0.554 6.012 0.220
H 0.708 -1.834 -1.462
H 0.557 1.951 -0.548
C -1.970 -2.006 -0.867
H -1.780 2.604 -0.131
C -0.988 3.055 0.467
H -3.019 -2.222 -1.080
H -0.505 4.342 -1.023
H 1.092 2.902 2.305
H -1.290 -2.787 -2.737
C 0.377 5.037 0.671
H 0.046 5.213 1.699
C 0.383 -2.873 -1.375
H -1.428 -4.001 -1.480
C 1.154 -3.648 -2.412
H 0.920 -3.354 -3.435
H -2.575 -1.466 1.105
C -1.111 -2.973 -1.674
H -0.608 -1.222 2.232
H 2.278 2.196 1.215
H 0.052 -4.232 0.252
H 1.727 -3.787 0.052
C 0.244 2.136 0.483
N -0.109 -0.265 0.434
F 0.904 -4.986 -2.303
H -1.781 -0.988 -1.208
N 0.635 -2.434 1.132
H -0.367 0.834 2.163
H -1.885 -3.073 1.026
H -1.371 3.153 1.489
H 2.043 4.118 -0.329
C 1.656 4.206 0.691
C -0.104 0.819 1.095
C 1.380 2.815 1.251
C -0.457 -1.483 1.176
C -1.776 -2.053 0.649
H 2.422 4.709 1.283
C 0.713 -3.390 0.036
H 1.506 -1.928 1.210
F 2.497 -3.491 -2.236

Rotational constants (GHz): 0.781, 0.164, 0.154

**FC(F)[C@H]1CCC[C@H](/N=C\[C@@H]2CCCNC2)NC1, C13H23F2N3**

41
C13H23F2N3
H -0.090 4.641 2.624
H 1.199 -1.607 -0.316
H 0.016 3.092 4.600
H -1.554 -0.640 -4.013
H 1.617 0.054 2.277
C -1.406 -4.302 -1.218
F -2.656 -4.147 -0.692
C 1.831 1.391 -0.081
C 0.115 -0.378 -2.675
C 0.938 1.717 1.077
C -1.519 -2.373 -2.766
F -0.666 -4.947 -0.274
C -0.802 -2.959 -1.545
C 1.553 1.138 2.363
H 0.875 -1.100 -2.983
H 0.312 0.534 -3.242
H 2.820 1.852 -0.034
N 1.621 0.642 -1.090
N 0.820 1.474 3.573
C 0.616 2.912 3.709
H 1.596 3.365 3.884
C -1.297 -0.875 -2.980
C -0.025 3.560 2.485
N 0.319 -1.108 -0.236
H -1.491 -4.964 -2.080
C 0.771 3.232 1.227
H 2.572 1.524 2.473
H -0.742 -2.668 0.587
C -0.792 -2.047 -0.307
H -0.040 1.252 0.945
H -2.001 -0.310 -2.364
H -1.726 -1.485 -0.247
C 0.323 -0.018 -1.203
H -0.494 0.660 -0.922
H -2.591 -2.559 -2.672
H 0.239 -3.166 -1.805
H 1.762 3.694 1.292
H -1.047 3.186 2.376
H 0.285 3.647 0.342
H -1.185 -2.919 -3.653
H -0.078 1.005 3.560

Rotational constants (GHz): 0.709, 0.183, 0.163

**Br[C@H]1CC[C@@H](Br)C1, C5H8Br2**

15
C5H8Br2
H 1.364 0.495 1.233
H -1.755 -0.704 -0.755
C 0.464 1.063 -0.639
H 0.137 1.745 1.428
H -1.607 0.142 1.367
C 0.296 -0.340 -1.203
Br -0.176 -1.494 2.476
C -0.784 -0.958 -0.324
H -0.721 -2.039 -0.259
C 0.399 0.846 0.873
H -0.387 1.659 -0.977
Br 1.977 -1.335 -1.032
H 0.071 -0.374 -2.263
C -0.653 -0.258 1.043
H 1.377 1.552 -0.968

Rotational constants (GHz): 1.982, 0.638, 0.545

**C[S@](=O)c1ccc(Br)cc1, C7H7BrOS**

17
C7H7BrOS
C 0.406 0.402 -0.030
C -0.903 1.804 1.822
C -0.182 -0.972 -1.907
C 0.300 -2.076 -1.216
H 1.342 -0.593 1.635
H -0.591 -1.090 -2.899
C 0.905 -0.704 0.651
H -0.474 1.170 -1.814
H -1.030 2.740 2.361
H 1.224 -2.830 0.569
O 0.032 2.992 -0.333
C -0.123 0.282 -1.307
H -1.785 1.580 1.226
S 0.487 2.036 0.701
Br 0.224 -3.777 -2.028
C 0.846 -1.958 0.057
H -0.678 0.995 2.514

Rotational constants (GHz): 3.093, 0.307, 0.291